## Reaction enthalpies from bond strengths, computed (gas phase, 298.15 K, bond dissociation enthalpies in kJ/mol, from a machine-learned potential, ±2 kJ/mol)

COC(=O)OC[SiH3] + Br -> O=C(OC[SiH3])OCBr + [H][H]
Broken: C-H in COC(=O)OC[SiH3] 418, Br-H in Br 365
Formed: C-Br in O=C(OC[SiH3])OCBr 286, H-H in [H][H] 435
ΔH = 783 - 721 = 62 kJ/mol

COC(=O)OCc1ccc(Cl)cc1 + C -> CC + O=C(O)OCc1ccc(Cl)cc1
Broken: C-O in COC(=O)OCc1ccc(Cl)cc1 370, C-H in C 438
Formed: C-C in CC 377, O-H in O=C(O)OCc1ccc(Cl)cc1 462
ΔH = 808 - 839 = -31 kJ/mol

COC(=O)OCc1ccc([N+](=O)[O-])cc1 + O -> O=[N+]([O-])c1ccc(O)cc1 + COC(=O)OC
Broken: C-C in COC(=O)OCc1ccc([N+](=O)[O-])cc1 430, O-H in O 496
Formed: C-O in O=[N+]([O-])c1ccc(O)cc1 472, C-H in COC(=O)OC 418
ΔH = 926 - 890 = 36 kJ/mol